Computed enthalpies of isomers (gas phase, 298.15 K, ±1 kJ/mol)

C7H15NSi

isomer,enthalpy above the lowest of these (kJ/mol)
C=C[C@@H]([SiH3])N/C=C\CC,1
C=C[C@@H]([SiH3])N/C=C/CC,0

C16H16O2S2

isomer,enthalpy above the lowest of these (kJ/mol)
C[C@@H]1O[C@@H](Cc2c(O)cccc2S)Sc2ccccc21,2
C[C@@H]1O[C@H](Cc2c(O)cccc2S)Sc2ccccc21,0

C12H11ClO

isomer,enthalpy above the lowest of these (kJ/mol)
C#CCC/C(O)=C\c1ccc(Cl)cc1,10
C#CCC/C(O)=C/c1ccc(Cl)cc1,0